Proton affinities (computed, gas phase, 298.15 K, ±2 kJ/mol):

CC#CC=CC=CC=O

ion formed	atom	proton affinity (kJ/mol)
CC#CC=CC=CC=[OH+]	O	876

NC(=O)CC(O)CS

ion formed	atom	proton affinity (kJ/mol)
NC(=[OH+])CC(O)CS	O	905

ONC1CCC(F)CN1

ion formed	atom	proton affinity (kJ/mol)
ONC1CCC(F)C[NH2+]1	N	943

C1NCC2CCC2N1

ion formed	atom	proton affinity (kJ/mol)
C1NCC2CCC2[NH2+]1	N	957
C1NC2CCC2C[NH2+]1	N	956

CC(C)(C)CN=CCS

ion formed	atom	proton affinity (kJ/mol)
CC(C)(C)C[NH+]=CCS	N	939